Conformers, calculated (isolated molecules, atoms numbered as in the SMILES, hydrogens last, ±0.1 kcal/mol)

CC(=O)N(C=O)COC(F)(F)c1nc(C)c(S)[nH]1:

conformer: shape | energy above the lowest (kcal/mol)
- 1: C1-C2-N4-C5 -8°; C2-N4-C5-O6 6°; C2-N4-C7-O8 78°; N4-C7-O8-C9 -172°; C7-O8-C9-F10 -168°; hydrogen bond N18-H···O3 1.95 Å | 0.00
- 2: C1-C2-N4-C5 -2°; C2-N4-C5-O6 -177°; C2-N4-C7-O8 -101°; N4-C7-O8-C9 86°; C7-O8-C9-F10 178°; hydrogen bond N18-H···O3 2.04 Å | 0.06
- 3: C1-C2-N4-C5 177°; C2-N4-C5-O6 -178°; C2-N4-C7-O8 81°; N4-C7-O8-C9 -177°; C7-O8-C9-F10 -166° | 0.76
- 4: C1-C2-N4-C5 -173°; C2-N4-C5-O6 -180°; C2-N4-C7-O8 107°; N4-C7-O8-C9 -86°; C7-O8-C9-F10 -57° | 0.88
- 5: C1-C2-N4-C5 -1°; C2-N4-C5-O6 -179°; C2-N4-C7-O8 103°; N4-C7-O8-C9 -83°; C7-O8-C9-F10 -147° | 1.67

COC(=O)c1cncc(Br)c1:

- 1: C1-O2-C3-O4 0°; O2-C3-C5-C6 0° | 0.00
- 2: C1-O2-C3-O4 0°; O2-C3-C5-C6 -179° | 0.20

CS[C@@H]1CCS[C@@H]1[N+](=O)[O-]:

- 1: C1-S2-C3-C4 -176°; S6-C7-N8-O9 133° | 0.00
- 2: C1-S2-C3-C4 48°; S6-C7-N8-O9 134° | 1.42
- 3: C1-S2-C3-C4 -68°; S6-C7-N8-O9 137° | 2.55
- 4: C1-S2-C3-C4 -154°; S6-C7-N8-O9 166° | 4.46
- 5: C1-S2-C3-C4 -86°; S6-C7-N8-O9 168° | 5.27

CS[C@@H]1CCS[C@H]1[N+](=O)[O-]:

- 1: C1-S2-C3-C4 -171°; S6-C7-N8-O9 75° | 0.00
- 2: C1-S2-C3-C4 -169°; S6-C7-N8-O9 55° | 0.19
- 3: C1-S2-C3-C4 -78°; S6-C7-N8-O9 -78° | 0.43
- 4: C1-S2-C3-C4 -77°; S6-C7-N8-O9 -99° | 1.29
- 5: C1-S2-C3-C4 47°; S6-C7-N8-O9 95° | 1.96

NC(=O)[C@@H](N)C(=O)NCS:

- 1: H11-N1-C2-O3 -9°; N1-C2-C4-N5 -175°; C2-C4-N5-H14 -121°; C2-C4-C6-O7 63°; C4-C6-N8-C9 -176°; hydrogen bond N1-H···O7 2.03 Å; hydrogen bond N5-H···O3 2.07 Å; hydrogen bond N8-H···N5 2.12 Å | 0.00
- 2: H11-N1-C2-O3 -167°; N1-C2-C4-N5 -174°; C2-C4-N5-H14 -7°; C2-C4-C6-O7 60°; C4-C6-N8-C9 175°; hydrogen bond N1-H···O7 2.01 Å; hydrogen bond N5-H···O3 2.06 Å; hydrogen bond N8-H···N5 2.12 Å | 0.22
- 3: H11-N1-C2-O3 180°; N1-C2-C4-N5 -5°; C2-C4-N5-H14 131°; C2-C4-C6-O7 -133°; C4-C6-N8-C9 -175°; hydrogen bond N5-H···O7 2.07 Å; hydrogen bond N8-H···O3 1.98 Å | 0.22
- 4: H11-N1-C2-O3 180°; N1-C2-C4-N5 -8°; C2-C4-N5-H14 138°; C2-C4-C6-O7 -141°; C4-C6-N8-C9 173°; hydrogen bond N5-H···O7 2.07 Å; hydrogen bond N8-H···O3 1.99 Å | 1.70

COCC=C=CCCO:

- 1: C1-O2-C3-C4 178°; O2-C3-C4-C5 11°; C5-C6-C7-C8 18°; C6-C7-C8-O9 67°; C7-C8-O9-H21 -66°; hydrogen bond O9-H···O2 1.99 Å | 0.00
- 2: C1-O2-C3-C4 83°; O2-C3-C4-C5 5°; C5-C6-C7-C8 -90°; C6-C7-C8-O9 69°; C7-C8-O9-H21 -61°; hydrogen bond O9-H···O2 2.03 Å | 0.44
- 3: C1-O2-C3-C4 70°; O2-C3-C4-C5 70°; C5-C6-C7-C8 12°; C6-C7-C8-O9 71°; C7-C8-O9-H21 -78°; hydrogen bond O9-H···O2 1.99 Å | 0.86
- 4: C1-O2-C3-C4 177°; O2-C3-C4-C5 121°; C5-C6-C7-C8 -1°; C6-C7-C8-O9 -67°; C7-C8-O9-H21 67° | 2.91
- 5: C1-O2-C3-C4 -71°; O2-C3-C4-C5 114°; C5-C6-C7-C8 109°; C6-C7-C8-O9 -67°; C7-C8-O9-H21 179° | 3.30